## Computed enthalpies of homolysis (gas phase, 298.15 K, some bonds left out, from a machine-learned potential, ±3 kJ/mol)

### O=C(NC1CCCCc2c1ccc1c2CCS1)c1ccccc1

bond: radicals formed, enthalpy of homolysis (kJ/mol)
C-N: O=[C]c1ccccc1 + [NH]C1CCCCc2c1ccc1c2CCS1, 402
C-N: [NH]C(=O)c1ccccc1 + [CH]1CCCCc2c1ccc1c2CCS1, 349
C-C: O=[C]NC1CCCCc2c1ccc1c2CCS1 + [c]1ccccc1, 422
N-H: O=C([N]C1CCCCc2c1ccc1c2CCS1)c1ccccc1 + [H], 442
C-H: O=C(N[C]1CCCCc2c1ccc1c2CCS1)c1ccccc1 + [H], 356
C-H: O=C(NC1[CH]CCCc2c1ccc1c2CCS1)c1ccccc1 + [H], 413
C-H: O=C(NC1C[CH]CCc2c1ccc1c2CCS1)c1ccccc1 + [H], 413
C-H: O=C(NC1CC[CH]Cc2c1ccc1c2CCS1)c1ccccc1 + [H], 412
C-H: O=C(NC1CCC[CH]c2c1ccc1c2CCS1)c1ccccc1 + [H], 375
C-H: O=C(NC1CCCCc2c1[c]cc1c2CCS1)c1ccccc1 + [H], 469
C-H: O=C(NC1CCCCc2c1c[c]c1c2CCS1)c1ccccc1 + [H], 476
C-H: O=C(NC1CCCCc2c1ccc1c2[CH]CS1)c1ccccc1 + [H], 355
C-H: O=C(NC1CCCCc2c1ccc1c2C[CH]S1)c1ccccc1 + [H], 380
C-H: O=C(NC1CCCCc2c1ccc1c2CCS1)c1[c]cccc1 + [H], 463
C-H: O=C(NC1CCCCc2c1ccc1c2CCS1)c1c[c]ccc1 + [H], 471
C-H: O=C(NC1CCCCc2c1ccc1c2CCS1)c1cc[c]cc1 + [H], 472

### O=C(NC1CCCNC1)N(c1cncs1)C1CCC(O)CS1

C-N: O=[C]N(c1cncs1)C1CCC(O)CS1 + [NH]C1CCCNC1, 403
C-N: [NH]C(=O)N(c1cncs1)C1CCC(O)CS1 + [CH]1CCCNC1, 390
C-N: O=[C]NC1CCCNC1 + OC1CCC([N]c2cncs2)SC1, 291
C-N: O=C([N]C1CCC(O)CS1)NC1CCCNC1 + [c]1cncs1, 415
C-N: O=C([N]c1cncs1)NC1CCCNC1 + OC1CC[CH]SC1, 235
N-H: O=C([N]C1CCCNC1)N(c1cncs1)C1CCC(O)CS1 + [H], 433
C-H: O=C(NC1CC[CH]NC1)N(c1cncs1)C1CCC(O)CS1 + [H], 372
C-H: O=C(NC1[CH]NCCC1)N(c1cncs1)C1CCC(O)CS1 + [H], 395
C-H: O=C(NC1CCCNC1)N(c1cncs1)C1CC[C](O)CS1 + [H], 395
C-H: O=C(NC1CCCNC1)N(c1cncs1)C1CCC(O)[CH]S1 + [H], 398

### O=C(NC1CCCNC1)NC1CCCc2scnc21

C-N: O=[C]NC1CCCc2scnc21 + [NH]C1CCCNC1, 397
C-N: [NH]C(=O)NC1CCCc2scnc21 + [CH]1CCCNC1, 390
C-N: O=[C]NC1CCCNC1 + [NH]C1CCCc2scnc21, 387
C-N: [NH]C(=O)NC1CCCNC1 + [CH]1CCCc2scnc21, 337
N-H: O=C([N]C1CCCNC1)NC1CCCc2scnc21 + [H], 428
C-H: O=C(N[C]1CCCNC1)NC1CCCc2scnc21 + [H], 401
C-H: O=C(NC1[CH]CCNC1)NC1CCCc2scnc21 + [H], 415
C-H: O=C(NC1C[CH]CNC1)NC1CCCc2scnc21 + [H], 418
C-H: O=C(NC1CC[CH]NC1)NC1CCCc2scnc21 + [H], 384
N-H: O=C(NC1CCC[N]C1)NC1CCCc2scnc21 + [H], 400
C-H: O=C(NC1[CH]NCCC1)NC1CCCc2scnc21 + [H], 383
N-H: O=C([N]C1CCCc2scnc21)NC1CCCNC1 + [H], 434
C-H: O=C(N[C]1CCCc2scnc21)NC1CCCNC1 + [H], 340
C-H: O=C(NC1CCCNC1)NC1[CH]CCc2scnc21 + [H], 420
C-H: O=C(NC1CCCNC1)NC1C[CH]Cc2scnc21 + [H], 414
C-H: O=C(NC1CCCNC1)NC1CC[CH]c2scnc21 + [H], 356
C-H: O=C(NC1CCCNC1)NC1CCCc2s[c]nc21 + [H], 466